Geometry of COC(=O)c1ccnc(OC)c1, C8H9NO3, calculated (gas phase, Å, at the energy minimum):

21
C8H9NO3
C 0.467 0.227 0.185
O -0.952 -2.177 -2.116
C 1.566 -2.543 -2.724
H -2.607 -0.887 -0.673
C -2.157 0.611 0.806
H 1.243 -3.540 -2.436
H -0.020 2.262 3.555
H 1.443 3.215 3.175
N -1.238 1.339 1.467
H 1.519 0.116 -0.020
C 0.028 1.142 1.155
C -0.141 -1.512 -1.521
H -3.186 0.796 1.083
H -0.096 3.531 2.326
O 0.986 1.842 1.787
C 0.539 2.770 2.773
C -1.845 -0.318 -0.163
H 2.646 -2.487 -2.774
H 1.120 -2.286 -3.681
O 1.180 -1.591 -1.726
C -0.494 -0.509 -0.475

Rotational constants (GHz): 2.135, 0.522, 0.422